Calculated electron affinities of radicals (isolated molecules, 298.15 K, ±0.6 kcal/mol)

| radical | anion | electron affinity (kcal/mol) |
| --- | --- | --- |
| COC(=O)c1c(S([NH])(=O)=O)ccnc1C=NO | COC(=O)c1c(S([NH-])(=O)=O)ccnc1C=NO | 93.4 |
| COC(=O)c1c(S(N)(=O)=O)ccnc1C=N[O] | COC(=O)c1c(S(N)(=O)=O)ccnc1C=N[O-] | 62.7 |